Conformers of O/N=C/[C@@H]1C[C@@H](Br)C[C@@]1(F)C(F)F (calculated, gas phase, atoms numbered as in the SMILES, hydrogens last, ±0.4 kJ/mol):

| conformer | shape | energy above the lowest (kJ/mol) |
| --- | --- | --- |
| 1 | H14-O1-N2-C3 -179°; N2-C3-C4-C5 -126°; C8-C9-C11-F12 62° | 0.00 |
| 2 | H14-O1-N2-C3 -180°; N2-C3-C4-C5 -6°; C8-C9-C11-F12 178° | 3.57 |
| 3 | H14-O1-N2-C3 -179°; N2-C3-C4-C5 -126°; C8-C9-C11-F12 61° | 3.81 |
| 4 | H14-O1-N2-C3 178°; N2-C3-C4-C5 142°; C8-C9-C11-F12 68° | 6.87 |
| 5 | H14-O1-N2-C3 179°; N2-C3-C4-C5 -110°; C8-C9-C11-F12 60° | 8.49 |